# Calculated vibrations (isolated molecules, harmonic)

## CC(=O)O[C@H](CB(O)O)c1ccccc1, C10H13BO4

Harmonic vibrations (cm^-1): 13, 39, 41, 65, 79, 99, 125, 150, 190, 249, 288, 300, 313, 384, 407, 443, 520, 535, 566, 616, 623, 629, 647, 662, 710, 766, 785, 806, 833, 858, 878, 932, 955, 989, 992, 1007, 1018, 1038, 1046, 1053, 1062, 1075, 1103, 1130, 1169, 1174, 1199, 1227, 1248, 1310, 1322, 1352, 1368, 1395, 1402, 1422, 1454, 1466, 1482, 1489, 1491, 1536, 1635, 1657, 1764, 3040, 3067, 3074, 3111, 3146, 3172, 3182, 3183, 3192, 3200, 3209, 3701, 3848
Zero-point energy: 590 kJ/mol
Entropy at 298.15 K (vibrations below 60 cm^-1 counted as 60): 513.9 J/(mol K)
Rotational constants (GHz): 0.735, 0.432, 0.304

## CC(=O)OC(CBr)OC(C)=O, C6H9BrO4

Harmonic vibrations (cm^-1): 36, 51, 60, 64, 79, 93, 96, 175, 200, 243, 279, 334, 440, 473, 517, 601, 610, 642, 669, 727, 831, 936, 957, 994, 1017, 1056, 1066, 1074, 1075, 1164, 1224, 1244, 1269, 1289, 1392, 1399, 1415, 1418, 1472, 1480, 1480, 1486, 1487, 1809, 1824, 3068, 3068, 3114, 3140, 3143, 3144, 3184, 3185, 3191
Zero-point energy: 398 kJ/mol
Entropy at 298.15 K (vibrations below 60 cm^-1 counted as 60): 490.1 J/(mol K)
Rotational constants (GHz): 0.878, 0.527, 0.360

## CC(=O)O[C@H](CBr)[S@@](C)=O, C5H9BrO3S

Harmonic vibrations (cm^-1): 48, 50, 60, 87, 98, 128, 185, 212, 232, 247, 276, 351, 388, 454, 521, 595, 643, 658, 708, 762, 827, 941, 956, 970, 998, 1050, 1072, 1115, 1132, 1180, 1241, 1259, 1303, 1332, 1360, 1412, 1451, 1474, 1476, 1479, 1486, 1812, 3049, 3067, 3094, 3108, 3142, 3159, 3164, 3181, 3185
Zero-point energy: 372 kJ/mol
Entropy at 298.15 K (vibrations below 60 cm^-1 counted as 60): 474.3 J/(mol K)
Rotational constants (GHz): 0.993, 0.556, 0.401

## CC(=O)O[C@H](CBr)c1ccncc1, C9H10BrNO2

Harmonic vibrations (cm^-1): 24, 38, 52, 66, 75, 90, 172, 197, 234, 247, 326, 381, 413, 496, 539, 587, 620, 664, 678, 695, 764, 818, 835, 873, 887, 954, 982, 999, 1005, 1008, 1056, 1073, 1090, 1104, 1118, 1193, 1236, 1242, 1250, 1265, 1276, 1334, 1362, 1396, 1414, 1447, 1471, 1480, 1488, 1530, 1615, 1647, 1810, 3066, 3097, 3105, 3142, 3174, 3175, 3176, 3184, 3195, 3199
Zero-point energy: 467 kJ/mol
Entropy at 298.15 K (vibrations below 60 cm^-1 counted as 60): 489.5 J/(mol K)
Rotational constants (GHz): 0.817, 0.352, 0.279

## CC(=O)O[C@H](CC#N)C(=O)O, C6H7NO4

Harmonic vibrations (cm^-1): 40, 57, 79, 102, 126, 134, 190, 234, 325, 346, 368, 427, 451, 517, 577, 608, 638, 676, 750, 835, 911, 929, 986, 1034, 1071, 1076, 1146, 1185, 1248, 1270, 1295, 1366, 1388, 1416, 1424, 1474, 1480, 1486, 1807, 1826, 2303, 3069, 3087, 3096, 3145, 3148, 3187, 3770
Zero-point energy: 348 kJ/mol
Entropy at 298.15 K (vibrations below 60 cm^-1 counted as 60): 444.9 J/(mol K)
Rotational constants (GHz): 1.313, 1.037, 0.679

## CC(=O)O[C@H](CC#N)CCCO, C8H13NO3

Harmonic vibrations (cm^-1): 34, 42, 53, 68, 80, 94, 133, 186, 199, 229, 280, 289, 354, 374, 393, 422, 444, 557, 606, 637, 696, 757, 850, 861, 906, 925, 957, 1003, 1019, 1058, 1063, 1074, 1114, 1118, 1140, 1212, 1234, 1261, 1280, 1288, 1313, 1341, 1362, 1391, 1403, 1419, 1427, 1459, 1478, 1480, 1482, 1487, 1492, 1538, 1796, 2299, 3006, 3045, 3054, 3061, 3066, 3073, 3096, 3105, 3114, 3126, 3141, 3184, 3860
Zero-point energy: 547 kJ/mol
Entropy at 298.15 K (vibrations below 60 cm^-1 counted as 60): 494.9 J/(mol K)
Rotational constants (GHz): 1.000, 0.685, 0.499